**Tautomers, calculated (gas phase, 298.15 K, from a machine-learned potential, ±1.5 kJ/mol)**

tautomer A: tautomer B; ΔH (A to B) (kJ/mol); ΔG (A to B) (kJ/mol)
[O-][N+](O)=C1CCN=N1: O=[N+]([O-])C1CCN=N1; -36; -37
O=[N+]([O-])C1=CCNN1: O=[N+]([O-])C1CCN=N1; -57; -57
O=[N+]([O-])C1=NNCC1: O=[N+]([O-])C1CCN=N1; 0; 0
[O-][NH+](O)C1=CCN=N1: O=[N+]([O-])C1CCN=N1; -131; -129
C#CC=C(O)Nc1cccc([N+](=O)[O-])c1: C#CCC(=O)Nc1cccc([N+](=O)[O-])c1; -73; -73
C#CCC(O)=Nc1cccc([N+](=O)[O-])c1: C#CCC(=O)Nc1cccc([N+](=O)[O-])c1; -55; -57